Tautomeric equilibria (computed, gas phase, 298.15 K, ±1.5 kJ/mol)

tautomer A,tautomer B,ΔH (A to B) (kJ/mol),ΔG (A to B) (kJ/mol),B at equilibrium (%)
CC(C)(C)CNC=CO,CC(C)(C)CNCC=O,-19.4,-20.0,>99
NCCOC(O)=CCO,NCCOC(=O)CCO,-107.3,-108.1,>99
NN1CC(Br)C=C1O,NN1CC(Br)CC1=O,-84.4,-87.0,>99
Brc1nc[nH]n1,Brc1nnc[nH]1,25.2,24.6,<1
Brc1ncn[nH]1,Brc1nnc[nH]1,25.3,24.9,<1
CC#CC=C(O)CCO,CC#CCC(=O)CCO,-17.7,-19.3,>99
CC#CCC(O)=CCO,CC#CCC(=O)CCO,-40.5,-41.8,>99
CC(O)C(=O)P(C)C,CC(=O)C(O)P(C)C,-20.6,-22.2,>99
CC(O)=C(O)P(C)C,CC(=O)C(O)P(C)C,-40.6,-40.5,>99
C=C(O)C(O)P(C)C,CC(=O)C(O)P(C)C,-61.3,-66.0,>99